# Reaction energies (computed, isolated molecules, 298.15 K, from a machine-learned potential, ±3 kJ/mol)

| reaction | type | heat of reaction (kJ/mol) | ΔG (kJ/mol) |
| --- | --- | --- | --- |
| CC1CCN([N+](=O)[O-])C1 + chlorine, ClCl = CC1CN([N+](=O)[O-])CC1Cl + hydrogen chloride, Cl | chlorination of a saturated carbon | -121.7 | -118.5 |
| CC1CCN([N+](=O)[O-])C1 + chlorine, ClCl = CC1CC(Cl)N([N+](=O)[O-])C1 + hydrogen chloride, Cl | chlorination of a saturated carbon | -128.2 | -125.9 |
| CC1CCNC1 + chlorine, ClCl = ClCC1CCNC1 + hydrogen chloride, Cl | chlorination of a saturated carbon | -125.5 | -121.9 |
| CC1CCNC1 + chlorine, ClCl = CC1CCNC1Cl + hydrogen chloride, Cl | chlorination of a saturated carbon | -157.9 | -154.7 |
| CCC1CCN(Br)C1 + methane, C = ethane, CC + CC1CCN(Br)C1 | exchange of groups with methane | 12.3 | 8.6 |
| CCC1CCN(Br)C1 + chlorine, ClCl = CCC1(Cl)CCN(Br)C1 + hydrogen chloride, Cl | chlorination of a saturated carbon | -132.0 | -127.6 |
| CCC1CCN(Br)C1 + chlorine, ClCl = CCC1CC(Cl)N(Br)C1 + hydrogen chloride, Cl | chlorination of a saturated carbon | -139.2 | -135.4 |
| CCC1CCN(C#N)C1 + chlorine, ClCl = CCC1CCN(C#N)C1Cl + hydrogen chloride, Cl | chlorination of a saturated carbon | -137.1 | -134.2 |
| CCC1CCN(C#N)C1 + chlorine, ClCl = CCC1CN(C#N)CC1Cl + hydrogen chloride, Cl | chlorination of a saturated carbon | -124.3 | -120.2 |
| CCC1CCN(C#N)C1 + water, O = CCC1CCN(C(N)=O)C1 | addition of water to the C≡N bond | -130.6 | -81.8 |
| CCC1CCN(C#N)C1 + methane, C = ethane, CC + CC1CCN(C#N)C1 | exchange of groups with methane | 11.3 | 7.6 |
| CCC1CCN(C)C1 + chlorine, ClCl = CCC1CN(C)CC1Cl + hydrogen chloride, Cl | chlorination of a saturated carbon | -128.7 | -125.6 |
| CCC1CCN(C)C1 + methane, C = ethane, CC + CC1CCN(C)C1 | exchange of groups with methane | 11.7 | 8.2 |
| CCC1CCN(C)C1 + chlorine, ClCl = CN1CCC(CCCl)C1 + hydrogen chloride, Cl | chlorination of a saturated carbon | -121.9 | -118.9 |
| CCC1CCN(CC)C1 + chlorine, ClCl = CCC1CC(Cl)N(CC)C1 + hydrogen chloride, Cl | chlorination of a saturated carbon | -157.6 | -155.2 |
| CCC1CCN(CC)C1 + methane, C = ethane, CC + CCC1CCN(C)C1 | exchange of groups with methane | 16.6 | 12.9 |
| CCC1CCN(CC)C1 + chlorine, ClCl = CCN1CCC(Cl)(CC)C1 + hydrogen chloride, Cl | chlorination of a saturated carbon | -136.5 | -132.1 |
| CCC1CCN(CC)C1 + methane, C = ethane, CC + CCN1CCC(C)C1 | exchange of groups with methane | 11.7 | 7.4 |
| CCC1CCN(CN)C1 + chlorine, ClCl = CCC1CC(Cl)N(CN)C1 + hydrogen chloride, Cl | chlorination of a saturated carbon | -155.0 | -152.9 |
| CCC1CCN(CN)C1 + methane, C = ethane, CC + CC1CCN(CN)C1 | exchange of groups with methane | 11.6 | 8.0 |
| CCC1CCN(CN)C1 + chlorine, ClCl = CCC1CCN(C(N)Cl)C1 + hydrogen chloride, Cl | chlorination of a saturated carbon | -163.9 | -163.3 |
| CCC1CCN(Cl)C1 + chlorine, ClCl = CCC1CC(Cl)N(Cl)C1 + hydrogen chloride, Cl | chlorination of a saturated carbon | -138.2 | -134.4 |
| CCC1CCN(Cl)C1 + methane, C = ethane, CC + CC1CCN(Cl)C1 | exchange of groups with methane | 12.3 | 8.9 |
| CCC1CCN(Cl)C1 + chlorine, ClCl = CCC1CN(Cl)CC1Cl + hydrogen chloride, Cl | chlorination of a saturated carbon | -123.3 | -120.2 |
| CCC1CCN(F)C1 + methane, C = ethane, CC + CC1CCN(F)C1 | exchange of groups with methane | 11.6 | 7.7 |
| CCC1CCN(F)C1 + chlorine, ClCl = CCC1(Cl)CCN(F)C1 + hydrogen chloride, Cl | chlorination of a saturated carbon | -135.7 | -131.2 |
| CCC1CCN(F)C1 + chlorine, ClCl = CCC1CCN(F)C1Cl + hydrogen chloride, Cl | chlorination of a saturated carbon | -127.1 | -123.1 |
| CCC1CCN(N)C1 + methane, C = ethane, CC + CC1CCN(N)C1 | exchange of groups with methane | 11.8 | 7.6 |
| CCC1CCN(N)C1 + chlorine, ClCl = CCC1CC(Cl)N(N)C1 + hydrogen chloride, Cl | chlorination of a saturated carbon | -155.9 | -152.9 |
| CCC1CCN(N)C1 + chlorine, ClCl = CCC1CN(N)CC1Cl + hydrogen chloride, Cl | chlorination of a saturated carbon | -127.4 | -124.3 |
| CCC1CCN(OC)C1 + methane, C = ethane, CC + CON1CCC(C)C1 | exchange of groups with methane | 11.7 | 7.4 |
| CCC1CCN(OC)C1 + chlorine, ClCl = CON1CCC(CCCl)C1 + hydrogen chloride, Cl | chlorination of a saturated carbon | -123.0 | -119.4 |
| CCC1CCN(OC)C1 + chlorine, ClCl = CCC1CCN(OC)C1Cl + hydrogen chloride, Cl | chlorination of a saturated carbon | -137.0 | -134.6 |
| CCC1CCN(S)C1 + chlorine, ClCl = CCC1(Cl)CCN(S)C1 + hydrogen chloride, Cl | chlorination of a saturated carbon | -133.5 | -129.2 |
| CCC1CCN(S)C1 + chlorine, ClCl = CCC1CC(Cl)N(S)C1 + hydrogen chloride, Cl | chlorination of a saturated carbon | -149.7 | -145.9 |
| CCC1CCN(S)C1 + methane, C = ethane, CC + CC1CCN(S)C1 | exchange of groups with methane | 11.9 | 7.8 |